## Calculated tautomeric equilibria (isolated molecules, 298.15 K, ±0.4 kcal/mol)

tautomer A: tautomer B; ΔH (A to B) (kcal/mol); ΔG (A to B) (kcal/mol)
CCc1cc(CN)[nH]n1: CCc1cc(CN)n[nH]1; 1.5; 1.2
CCc1cc(CN)n[nH]1: CCc1cc(CN)[nH]n1; -1.5; -1.2
CCc1cc(CO)n[nH]1: CCc1cc(CO)[nH]n1; 0.4; 0.5
CCc1cc(Cc2ccccc2)[nH]n1: CCc1cc(Cc2ccccc2)n[nH]1; 0.2; 0.2